**Electron affinities of radicals, calculated (isolated molecules, 298.15 K, machine-learned potential, ±0.5 kcal/mol)**

radical	anion	electron affinity (kcal/mol)
[NH]C(=O)CC(=O)CBr	[NH-]C(=O)CC(=O)CBr	80.2
NC(=O)[CH]C(=O)CBr	NC(=O)[CH-]C(=O)CBr	72.6
NC(=O)CC(=O)[CH]Br	NC(=O)CC(=O)[CH-]Br	64.3
N#C[CH]OC(=O)NCCc1ccccc1	N#C[CH-]OC(=O)NCCc1ccccc1	38.8
N#CCOC(=O)[N]CCc1ccccc1	N#CCOC(=O)[N-]CCc1ccccc1	77.1
[CH2]C(=O)Oc1nccs1	[CH2-]C(=O)Oc1nccs1	60.8